Calculated vibrations (isolated molecules, harmonic)

C#C[C@@]1(OC2CCCC2)NCC[C@H]2CC[C@H]21, C14H21NO

Harmonic vibrations (cm^-1): 31, 37, 67, 75, 96, 116, 142, 169, 219, 237, 282, 314, 354, 382, 406, 419, 473, 493, 526, 558, 619, 646, 649, 663, 668, 696, 748, 773, 809, 812, 836, 859, 874, 901, 909, 918, 919, 941, 960, 977, 987, 1002, 1009, 1018, 1066, 1080, 1089, 1094, 1104, 1113, 1139, 1171, 1196, 1197, 1202, 1224, 1238, 1242, 1249, 1254, 1260, 1272, 1290, 1304, 1309, 1318, 1323, 1345, 1353, 1358, 1366, 1387, 1396, 1401, 1474, 1478, 1485, 1490, 1494, 1495, 1496, 1509, 1520, 2165, 3018, 3043, 3049, 3051, 3060, 3062, 3063, 3069, 3072, 3081, 3089, 3097, 3102, 3105, 3110, 3116, 3117, 3126, 3132, 3460, 3534
Zero-point energy: 862 kJ/mol
Entropy at 298.15 K (vibrations below 60 cm^-1 counted as 60): 513.3 J/(mol K)
Rotational constants (GHz): 0.893, 0.385, 0.341

CN(C)C1C=CC=CC=C1, C9H13N

Harmonic vibrations (cm^-1): 92, 125, 182, 242, 249, 313, 332, 353, 419, 422, 424, 449, 510, 607, 667, 717, 760, 814, 891, 922, 950, 964, 979, 995, 1022, 1033, 1069, 1098, 1107, 1132, 1182, 1199, 1203, 1231, 1257, 1311, 1314, 1336, 1389, 1434, 1443, 1473, 1478, 1492, 1502, 1508, 1519, 1571, 1651, 1659, 2878, 2942, 2947, 3088, 3090, 3137, 3139, 3152, 3160, 3165, 3176, 3185, 3187
Zero-point energy: 528 kJ/mol
Entropy at 298.15 K (vibrations below 60 cm^-1 counted as 60): 390.9 J/(mol K)
Rotational constants (GHz): 2.491, 1.019, 0.802

CC(C)(O)[C@@]12CCC[C@H]1N(B(O)O)CC2, C10H20BNO3

Harmonic vibrations (cm^-1): 43, 59, 85, 145, 181, 198, 216, 245, 249, 270, 284, 310, 318, 325, 346, 379, 385, 421, 444, 452, 463, 506, 528, 562, 579, 627, 656, 676, 706, 767, 800, 845, 870, 897, 907, 930, 952, 970, 978, 991, 1003, 1012, 1030, 1039, 1062, 1080, 1120, 1137, 1159, 1177, 1196, 1208, 1221, 1233, 1245, 1250, 1263, 1287, 1297, 1312, 1324, 1338, 1361, 1373, 1397, 1402, 1406, 1422, 1439, 1482, 1484, 1489, 1500, 1502, 1512, 1516, 1520, 1539, 1561, 2902, 3028, 3035, 3037, 3047, 3054, 3066, 3071, 3092, 3108, 3114, 3114, 3123, 3131, 3142, 3143, 3154, 3823, 3885, 3889
Zero-point energy: 810 kJ/mol
Entropy at 298.15 K (vibrations below 60 cm^-1 counted as 60): 498.8 J/(mol K)
Rotational constants (GHz): 0.897, 0.514, 0.462

FC(F)(F)c1nsc(OCC2CNC2)n1, C7H8F3N3OS

Harmonic vibrations (cm^-1): 24, 38, 47, 59, 117, 130, 167, 203, 263, 280, 309, 339, 373, 409, 417, 525, 546, 570, 613, 642, 684, 741, 763, 799, 829, 853, 868, 895, 952, 971, 988, 1002, 1026, 1058, 1099, 1132, 1185, 1198, 1204, 1231, 1233, 1247, 1276, 1284, 1315, 1345, 1371, 1381, 1416, 1435, 1487, 1512, 1536, 1544, 1572, 3028, 3031, 3080, 3083, 3093, 3126, 3153, 3544
Zero-point energy: 428 kJ/mol
Entropy at 298.15 K (vibrations below 60 cm^-1 counted as 60): 492.4 J/(mol K)
Rotational constants (GHz): 0.935, 0.286, 0.239

C[Si](C)(C)[C@@H]1CCCc2cnncc21, C11H18N2Si

Harmonic vibrations (cm^-1): 20, 62, 71, 139, 153, 159, 169, 186, 197, 206, 219, 236, 239, 286, 328, 349, 426, 457, 466, 532, 597, 626, 645, 679, 687, 700, 702, 760, 768, 784, 791, 845, 859, 864, 868, 878, 886, 930, 963, 966, 1015, 1018, 1056, 1096, 1144, 1182, 1205, 1216, 1221, 1256, 1261, 1289, 1291, 1298, 1306, 1319, 1355, 1373, 1389, 1398, 1458, 1459, 1461, 1469, 1472, 1478, 1480, 1484, 1502, 1508, 1605, 1613, 3010, 3022, 3026, 3026, 3027, 3028, 3048, 3074, 3085, 3095, 3106, 3107, 3108, 3112, 3116, 3120, 3163, 3168
Zero-point energy: 711 kJ/mol
Entropy at 298.15 K (vibrations below 60 cm^-1 counted as 60): 509.7 J/(mol K)
Rotational constants (GHz): 0.930, 0.521, 0.403